Computed positions (Å), relaxed molecules. Atoms in the order of the SMILES, hydrogens last

CC/C=C\[C@@H]1C[C@@H]1S

atom x y z
C1 0.95 2.40 1.80
C2 0.12 1.91 0.61
C3 0.90 0.99 -0.28
C4 0.61 -0.28 -0.59
C5 -0.55 -1.05 -0.12
C6 -0.45 -2.54 0.02
C7 -1.30 -1.97 -1.07
S8 -0.78 -2.23 -2.75
H9 1.26 1.56 2.42
H10 0.39 3.09 2.42
H11 1.85 2.90 1.45
H12 -0.79 1.43 0.98
H13 -0.21 2.78 0.03
H14 1.81 1.41 -0.69
H15 1.29 -0.81 -1.24
H16 -1.20 -0.55 0.59
H17 0.49 -2.99 -0.28
H18 -0.95 -3.02 0.85
H19 -2.37 -2.02 -0.92
H20 -1.08 -1.02 -3.22

Double bond: C3=C4

Angles: C1–C2–C3 112°, C2–C3–C4 127°, C3–C4–C5 126°, C4–C5–C6 120°, C4–C5–C7 120°, C6–C5–C7 59°, C5–C6–C7 61°, C5–C7–C6 60°, C5–C7–S8 122°, C6–C7–S8 118°

C3=C4 Z: C2 and C5 on the same side

NC(=O)[C@@H]1CC[C@@H](CF)C1

atom x y z
N1 2.79 -1.61 0.86
C2 1.73 -0.78 1.07
O3 1.34 -0.52 2.19
C4 1.06 -0.24 -0.17
C5 0.86 1.29 -0.08
C6 -0.59 1.53 -0.50
C7 -1.31 0.31 0.07
C8 -2.72 0.12 -0.43
F9 -2.74 -0.01 -1.82
C10 -0.37 -0.84 -0.29
H11 3.11 -1.84 -0.06
H12 3.24 -2.03 1.65
H13 1.65 -0.50 -1.05
H14 0.99 1.59 0.96
H15 1.58 1.83 -0.68
H16 -0.68 1.53 -1.59
H17 -0.99 2.47 -0.13
H18 -1.36 0.40 1.16
H19 -3.35 0.97 -0.18
H20 -3.17 -0.79 -0.02
H21 -0.55 -1.15 -1.32
H22 -0.51 -1.71 0.35

Double bond: C2=O3

Angles: N1–C2–O3 122°, N1–C2–C4 116°, O3–C2–C4 123°, C2–C4–C5 111°, C2–C4–C10 109°, C5–C4–C10 106°, C4–C5–C6 105°, C5–C6–C7 103°, C6–C7–C8 115°, C6–C7–C10 103°, C8–C7–C10 114°, C7–C8–F9 111°, C4–C10–C7 105°

C7 [C@@H]: H18, C8, C10 clockwise seen from C6